One bond to hydrogen stretched or pressed: calculated positions (Å) and forces (kcal/mol/Å, ±0.2); atoms in the order of the SMILES, hydrogens last

| molecule | bond | relaxed length (Å) | length (Å) | force on H, away from its neighbour (kcal/mol/Å) | energy above the relaxed shape (kcal/mol) |
| --- | --- | --- | --- | --- | --- |
| CC/C=C\[C@@H](O)CO | C2–H12 | 1.092 | 0.961 | 144.3 | 8.3 |

# CC/C=C\[C@@H](O)CO

| atom | x (Å) | y (Å) | z (Å) | Fx (kcal/mol/Å) | Fy (kcal/mol/Å) | Fz (kcal/mol/Å) |
| --- | --- | --- | --- | --- | --- | --- |
| C1 | -2.105 | -1.845 | -1.194 | 2.3 | 0.0 | -1.6 |
| C2 | -1.630 | -0.915 | -0.080 | 103.7 | -22.7 | -86.2 |
| C3 | -1.170 | 0.402 | -0.625 | 2.8 | 0.3 | -1.4 |
| C4 | 0.023 | 0.985 | -0.469 | -0.9 | -0.1 | -0.2 |
| C5 | 1.186 | 0.455 | 0.306 | -0.2 | 0.0 | -0.3 |
| O6 | 2.381 | 0.494 | -0.484 | 0.1 | 0.2 | 0.4 |
| C7 | 1.496 | 1.323 | 1.510 | 0.5 | 0.1 | 0.3 |
| O8 | 2.630 | 0.851 | 2.206 | -0.3 | -0.1 | 0.1 |
| H9 | -2.491 | -2.778 | -0.788 | -0.1 | -0.3 | 0.2 |
| H10 | -1.289 | -2.081 | -1.876 | -0.6 | -0.4 | -0.3 |
| H11 | -2.899 | -1.377 | -1.775 | 0.0 | -0.1 | 0.0 |
| H12 | -2.359 | -0.757 | 0.526 | -109.8 | 23.5 | 90.6 |
| H13 | -0.845 | -1.397 | 0.500 | 2.4 | -0.6 | -1.3 |
| H14 | -1.906 | 0.931 | -1.224 | 0.2 | -0.2 | 0.2 |
| H15 | 0.200 | 1.946 | -0.939 | 0.2 | 0.3 | 0.0 |
| H16 | 1.012 | -0.565 | 0.652 | 0.0 | 0.1 | -0.1 |
| H17 | 2.254 | -0.067 | -1.251 | -0.2 | -0.2 | -0.3 |
| H18 | 1.641 | 2.354 | 1.172 | -0.1 | -0.2 | 0.0 |
| H19 | 0.658 | 1.300 | 2.204 | 0.0 | 0.0 | -0.2 |
| H20 | 3.314 | 0.717 | 1.545 | 0.2 | 0.1 | -0.1 |